Calculated forces (±0.009 eV/Å), one bond to hydrogen stretched or pressed. Atoms in the order of the SMILES, hydrogens last

| molecule | bond | relaxed length (Å) | length (Å) | force on H, away from its neighbour (eV/Å) | energy above the relaxed shape (eV) |
| --- | --- | --- | --- | --- | --- |
| S=C(Cc1ccccc1)c1ccc(Cl)cc1 | C16–H27 | 1.079 | 0.993 | 3.917 | 0.154 |
| O=C(O)C/C=C/[C@@H]1CO1 | C6–H14 | 1.086 | 1.302 | -4.084 | 0.545 |
| CC(=O)NC(=O)/C=C/[C@@H](O)C(C)(C)C | C12–H24 | 1.092 | 0.962 | 6.255 | 0.358 |
| C=C(CO/C=C/CCO)C1CCC1 | C13–H31 | 1.090 | 1.003 | 3.667 | 0.146 |
| NC(=O)C[C@@H](CC=O)Oc1ccccc1 | C4–H19 | 1.088 | 1.000 | 3.769 | 0.151 |
| N#Cc1ccc(/C(=C/B(O)O)C2CC2)cc1 | C5–H18 | 1.081 | 0.995 | 3.869 | 0.152 |